**Bond lengths and angles (computed, isolated molecules, atoms numbered as in the SMILES, hydrogens last)**

**NC(=O)/C=C/C(=O)CC(N)=O**

bond: length (Å)
N1-C2: 1.359
C2=O3: 1.215
C2-C4: 1.493
C4=C5: 1.337
C5-C6: 1.477
C6=O7: 1.216
C6-C8: 1.519
C8-C9: 1.523
C9-N10: 1.354
C9=O11: 1.216
N1-H12: 1.004
N1-H13: 1.002
C4-H14: 1.084
C5-H15: 1.082
C8-H16: 1.085
C8-H17: 1.088
N10-H18: 1.004
N10-H19: 1.004

angle: value (degrees)
N1-C2-O3: 123.2
N1-C2-C4: 113.9
O3-C2-C4: 122.9
C2-C4-C5: 120.2
C4-C5-C6: 122.9
C5-C6-O7: 120.8
C5-C6-C8: 119.0
O7-C6-C8: 120.2
C6-C8-C9: 109.7
C8-C9-N10: 114.0
C8-C9-O11: 122.5
N10-C9-O11: 123.6

**NC(=O)/C=C\C(=O)CC(N)=O**

bond: length (Å)
N1-C2: 1.352
C2=O3: 1.223
C2-C4: 1.483
C4=C5: 1.334
C5-C6: 1.503
C6=O7: 1.208
C6-C8: 1.513
C8-C9: 1.518
C9-N10: 1.355
C9=O11: 1.215
N1-H12: 1.003
N1-H13: 1.001
C4-H14: 1.082
C5-H15: 1.083
C8-H16: 1.089
C8-H17: 1.091
N10-H18: 1.004
N10-H19: 1.007

angle: value (degrees)
N1-C2-O3: 122.2
N1-C2-C4: 115.3
O3-C2-C4: 122.6
C2-C4-C5: 121.3
C4-C5-C6: 124.9
C5-C6-O7: 119.3
C5-C6-C8: 117.0
O7-C6-C8: 123.4
C6-C8-C9: 112.2
C8-C9-N10: 113.8
C8-C9-O11: 122.2
N10-C9-O11: 123.9

**NC(=O)/C=C\C(=O)CCO**

bond: length (Å)
N1-C2: 1.345
C2=O3: 1.222
C2-C4: 1.500
C4=C5: 1.345
C5-C6: 1.483
C6=O7: 1.222
C6-C8: 1.509
C8-C9: 1.517
C9-O10: 1.413
N1-H11: 1.009
N1-H12: 1.004
C4-H13: 1.082
C5-H14: 1.084
C8-H15: 1.094
C8-H16: 1.094
C9-H17: 1.088
C9-H18: 1.093
O10-H19: 0.961

angle: value (degrees)
N1-C2-O3: 123.7
N1-C2-C4: 119.1
O3-C2-C4: 117.2
C2-C4-C5: 134.1
C4-C5-C6: 131.2
C5-C6-O7: 124.5
C5-C6-C8: 114.9
O7-C6-C8: 120.6
C6-C8-C9: 112.9
C8-C9-O10: 112.0

**NC(=O)/C=C\C(=O)CS**

bond: length (Å)
N1-C2: 1.346
C2=O3: 1.222
C2-C4: 1.499
C4=C5: 1.344
C5-C6: 1.481
C6=O7: 1.219
C6-C8: 1.510
C8-S9: 1.815
N1-H10: 1.009
N1-H11: 1.004
C4-H12: 1.082
C5-H13: 1.083
C8-H14: 1.085
C8-H15: 1.089
S9-H16: 1.338

angle: value (degrees)
N1-C2-O3: 123.6
N1-C2-C4: 119.1
O3-C2-C4: 117.3
C2-C4-C5: 134.0
C4-C5-C6: 130.5
C5-C6-O7: 125.5
C5-C6-C8: 115.2
O7-C6-C8: 119.3
C6-C8-S9: 109.3

**NC(=O)/C=C/C(=O)C[SiH3]**

bond: length (Å)
N1-C2: 1.358
C2=O3: 1.216
C2-C4: 1.491
C4=C5: 1.334
C5-C6: 1.493
C6=O7: 1.215
C6-C8: 1.498
C8-Si9: 1.887
N1-H10: 1.003
N1-H11: 1.001
C4-H12: 1.084
C5-H13: 1.083
C8-H14: 1.089
C8-H15: 1.091
Si9-H16: 1.473
Si9-H17: 1.474
Si9-H18: 1.475

angle: value (degrees)
N1-C2-O3: 122.8
N1-C2-C4: 114.3
O3-C2-C4: 122.9
C2-C4-C5: 120.4
C4-C5-C6: 120.9
C5-C6-O7: 121.4
C5-C6-C8: 116.4
O7-C6-C8: 122.1
C6-C8-Si9: 111.0

**NC(=O)/C=C/C(=O)Cc1ccco1**

bond: length (Å)
N1-C2: 1.359
C2=O3: 1.216
C2-C4: 1.490
C4=C5: 1.334
C5-C6: 1.489
C6=O7: 1.212
C6-C8: 1.520
C8-C9: 1.484
C9:C10: 1.357
C10:C11: 1.433
C11:C12: 1.353
C12:O13: 1.361
O13:C9: 1.363
N1-H14: 1.001
N1-H15: 1.003
C4-H16: 1.084
C5-H17: 1.083
C8-H18: 1.092
C8-H19: 1.089
C10-H20: 1.076
C11-H21: 1.075
C12-H22: 1.074

angle: value (degrees)
N1-C2-O3: 122.8
N1-C2-C4: 114.2
O3-C2-C4: 123.0
C2-C4-C5: 120.6
C4-C5-C6: 120.7
C5-C6-O7: 122.0
C5-C6-C8: 116.6
O7-C6-C8: 121.3
C6-C8-C9: 112.5
C8-C9-C10: 133.7
C8-C9-O13: 116.1
C10-C9-O13: 110.1
C9-C10-C11: 106.4
C10-C11-C12: 106.0